Reaction enthalpies from bond strengths, calculated (gas phase, 298.15 K, bond dissociation enthalpies in kJ/mol, ±3 kJ/mol)

O=c1cc(-c2ccncc2)[nH]c(=O)[nH]1 + F → O=c1cc(F)[nH]c(=O)[nH]1 + c1ccncc1: ΔH 66.1 kJ/mol
  broken: C-C in O=c1cc(-c2ccncc2)[nH]c(=O)[nH]1 493.9, F-H in F 570.3
  formed: C-F in O=c1cc(F)[nH]c(=O)[nH]1 529.9, C-H in c1ccncc1 468.2